Proton affinities (calculated, gas phase, 298.15 K, ±1.9 kJ/mol)

**C=CCC(O)C(C)=O**

| ion formed | atom | proton affinity (kJ/mol) |
| --- | --- | --- |
| C=CCC(O)C(C)=[OH+] | O | 847.3 |
| C=CCC([OH2+])C(C)=O | O | 826.1 |

**O=C1CC(F)CN1O**

| ion formed | atom | proton affinity (kJ/mol) |
| --- | --- | --- |
| ON1CC(F)CC1=[OH+] | O | 860.1 |

**CCc1cocc1S**

| ion formed | atom | proton affinity (kJ/mol) |
| --- | --- | --- |
| CCc1cocc1[SH2+] | S | 791.6 |

**CCc1nnc(SC)o1**

| ion formed | atom | proton affinity (kJ/mol) |
| --- | --- | --- |
| CCc1n[nH+]c(SC)o1 | N | 910.3 |
| CCc1[nH+]nc(SC)o1 | N | 906.9 |
| CCc1nnc([SH+]C)o1 | S | 758.5 |

**C#Cc1ncccc1C**

| ion formed | atom | proton affinity (kJ/mol) |
| --- | --- | --- |
| C#Cc1[nH+]cccc1C | N | 944.4 |

**CCCC(=O)CSC**

| ion formed | atom | proton affinity (kJ/mol) |
| --- | --- | --- |
| CCCC(=[OH+])CSC | O | 849.5 |
| CCCC(=O)C[SH+]C | S | 845.6 |